**Proton affinities, calculated (gas phase, 298.15 K, machine-learned potential, ±2 kJ/mol)**

C#CCN(C)C(=O)CF

| ion formed | atom | proton affinity (kJ/mol) |
| --- | --- | --- |
| C#CCN(C)C(=[OH+])CF | O | 892 |

NCO[SiH2]CF

| ion formed | atom | proton affinity (kJ/mol) |
| --- | --- | --- |
| [NH3+]CO[SiH2]CF | N | 913 |

C#Cc1cnc(C(C)(C)C)nc1

| ion formed | atom | proton affinity (kJ/mol) |
| --- | --- | --- |
| C#Cc1cnc(C(C)(C)C)[nH+]c1 | N | 922 |